## Tautomers (calculated, gas phase, 298.15 K, ±1.4 kJ/mol)

tautomer A: tautomer B | ΔH (A to B) (kJ/mol) | ΔG (A to B) (kJ/mol) | B at equilibrium (%)
OC(O)=Cc1cnco1: O=C(O)Cc1cnco1 | -71 | -73 | >99
C#CCC=C(O)S: C#CCCC(=O)S | -75 | -75 | >99
C#CCCC(O)=S: C#CCCC(=O)S | -21 | -22 | >99
O=NCn1cc(F)nn1: ON=Cn1cc(F)nn1 | -74 | -70 | >99
CN=C(O)C(C)S: CNC(=O)C(C)S | -58 | -60 | >99
CNC(O)=C(C)S: CNC(=O)C(C)S | -97 | -96 | >99
C=C(S)C(O)NC: CNC(=O)C(C)S | -119 | -123 | >99
CNC(O)C(C)=S: CNC(=O)C(C)S | -105 | -108 | >99
NC1CCC(CN=O)C1: NC1CCC(C=NO)C1 | -68 | -66 | >99
CS(=O)CC(=N)NO: CS(=O)CC(N)N=O | 69 | 65 | <1
CS(=O)CC(N)=NO: CS(=O)CC(N)N=O | 117 | 115 | <1